## Computed electron affinities of radicals (gas phase, 298.15 K, ±2 kJ/mol)

radical                        anion                           electron affinity (kJ/mol)
CS(=O)[C]1C=CNC=C1             CS(=O)[C-]1C=CNC=C1             72
CC(=O)O[C](C=O)CN(C)C          CC(=O)O[C-](C=O)CN(C)C          198
[CH2]C(=O)OCNC(=O)c1cccc(O)c1  [CH2-]C(=O)OCNC(=O)c1cccc(O)c1  222
[CH2]C(=O)OC(C=O)CN(C)C        [CH2-]C(=O)OC(C=O)CN(C)C        223
CC(C)(C=O)C[S]                 CC(C)(C=O)C[S-]                 231
CC(=O)OCNC(=O)c1cccc([O])c1    CC(=O)OCNC(=O)c1cccc([O-])c1    258
COC(=O)[CH]C(=O)NCN(C)C        COC(=O)[CH-]C(=O)NCN(C)C        267
O=C([CH]CO)OC(=O)CC(F)F        O=C([CH-]CO)OC(=O)CC(F)F        270
[O]CCC(=O)OC(=O)CC(F)F         O=C(CC[O-])OC(=O)CC(F)F         281
COC(=O)CC(=O)[N]CN(C)C         COC(=O)CC(=O)[N-]CN(C)C         289
[O]CNC(=O)N[SiH3]              O=C(N[SiH3])NC[O-]              296
O=C([CH]C(F)F)OC(=O)CCO        O=C([CH-]C(F)F)OC(=O)CCO        316
CC(=O)OC[N]C(=O)c1cccc(O)c1    CC(=O)OC[N-]C(=O)c1cccc(O)c1    321
O=C([N][SiH3])NCO              O=C([N-][SiH3])NCO              330